Conformers, calculated (gas phase, atoms numbered as in the SMILES, hydrogens last, machine-learned potential, ±0.1 kcal/mol):

CC/C=C\C=N/CC

conformer	shape	relative energy (kcal/mol)
1	C1-C2-C3-C4 -116°; C3-C4-C5-N6 180°; C5-N6-C7-C8 -179°	0.00
2	C1-C2-C3-C4 -113°; C3-C4-C5-N6 -178°; C5-N6-C7-C8 -90°	0.08
3	C1-C2-C3-C4 -116°; C3-C4-C5-N6 178°; C5-N6-C7-C8 91°	0.10

CC/C=C\C=N\CC

conformer	shape	relative energy (kcal/mol)
1	C1-C2-C3-C4 116°; C3-C4-C5-N6 180°; C5-N6-C7-C8 -120°	0.00
2	C1-C2-C3-C4 -116°; C3-C4-C5-N6 179°; C5-N6-C7-C8 -121°	0.00

COC(=O)CC(=O)OCC#N

conformer	shape	relative energy (kcal/mol)
1	C1-O2-C3-O4 0°; O2-C3-C5-C6 -177°; C3-C5-C6-O7 -100°; C5-C6-O8-C9 -174°; C6-O8-C9-C10 179°	0.00
2	C1-O2-C3-O4 -4°; O2-C3-C5-C6 -80°; C3-C5-C6-O7 -1°; C5-C6-O8-C9 -179°; C6-O8-C9-C10 77°	0.45
3	C1-O2-C3-O4 3°; O2-C3-C5-C6 82°; C3-C5-C6-O7 2°; C5-C6-O8-C9 -179°; C6-O8-C9-C10 179°	0.54
4	C1-O2-C3-O4 -3°; O2-C3-C5-C6 -78°; C3-C5-C6-O7 -5°; C5-C6-O8-C9 179°; C6-O8-C9-C10 -180°	0.55
5	C1-O2-C3-O4 -2°; O2-C3-C5-C6 -41°; C3-C5-C6-O7 125°; C5-C6-O8-C9 179°; C6-O8-C9-C10 -173°	0.62

18
COC(=O)CC(=O)OCC#N conformer 1, 0.00 kcal/mol
C -2.5027 1.3441 2.1061
O -1.9490 0.0983 1.6557
C -1.1829 0.1986 0.5661
O -0.9540 1.2252 -0.0159
C -0.6559 -1.1603 0.1630
C 0.2640 -1.0167 -1.0156
O -0.0231 -1.2302 -2.1605
O 1.4816 -0.5913 -0.6195
C 2.3585 -0.3112 -1.7095
C 3.6251 0.1528 -1.1457
N 4.6400 0.5225 -0.7375
H -1.7051 2.0287 2.3801
H -3.1102 1.0950 2.9674
H -3.1066 1.7908 1.3215
H -1.4921 -1.7981 -0.1117
H -0.1367 -1.6023 1.0109
H 2.5211 -1.2049 -2.3086
H 1.9279 0.4591 -2.3465

18
COC(=O)CC(=O)OCC#N conformer 2, 0.45 kcal/mol
C 2.5572 -1.0941 1.9124
O 1.3642 -0.3706 1.5819
C 1.5383 0.5987 0.6803
O 2.5984 0.9161 0.2119
C 0.2212 1.2384 0.3223
C -0.5188 0.3899 -0.6775
O -0.1398 -0.6392 -1.1582
O -1.7085 0.9640 -0.9850
C -2.4916 0.2216 -1.9156
C -3.1346 -0.9305 -1.2724
N -3.6642 -1.8237 -0.7664
H 2.9684 -1.5564 1.0195
H 3.2951 -0.4232 2.3437
H 2.2505 -1.8452 2.6300
H 0.4026 2.2173 -0.1147
H -0.4067 1.3571 1.2033
H -3.2538 0.9063 -2.2728
H -1.8779 -0.1265 -2.7428

18
COC(=O)CC(=O)OCC#N conformer 3, 0.54 kcal/mol
C -3.4059 -1.0194 0.0078
O -2.1743 -0.4922 0.5190
C -1.7166 0.5745 -0.1434
O -2.2889 1.1107 -1.0536
C -0.3795 1.0087 0.3987
C 0.7203 0.1624 -0.1859
O 0.5925 -0.7086 -1.0003
O 1.9144 0.5256 0.3304
C 3.0069 -0.2224 -0.2047
C 4.2279 0.2822 0.4210
N 5.2110 0.6564 0.8973
H -4.1810 -0.2589 0.0384
H -3.2678 -1.3525 -1.0170
H -3.6557 -1.8522 0.6538
H -0.3470 0.9181 1.4827
H -0.2009 2.0464 0.1277
H 3.0596 -0.0973 -1.2843
H 2.8851 -1.2816 0.0124

18
COC(=O)CC(=O)OCC#N conformer 4, 0.55 kcal/mol
C -3.5267 -0.0949 -0.1955
O -2.2136 0.4213 0.0604
C -1.5248 -0.2565 0.9832
O -1.9556 -1.1846 1.6129
C -0.1305 0.2989 1.1218
C 0.7436 -0.1822 -0.0065
O 0.4380 -0.9679 -0.8592
O 1.9649 0.3899 0.0725
C 2.8544 -0.0408 -0.9586
C 4.1280 0.6458 -0.7504
N 5.1483 1.1685 -0.6119
H -4.1361 -0.0292 0.7015
H -3.4623 -1.1320 -0.5124
H -3.9334 0.5254 -0.9848
H -0.1421 1.3871 1.1132
H 0.2998 -0.0389 2.0616
H 2.9985 -1.1182 -0.9104
H 2.4495 0.2084 -1.9374